Vibrations, computed (gas phase, harmonic)

**C#CCSCOC(F)(F)F, C5H5F3OS**

Vibrational wavenumbers, cm⁻¹: 18, 32, 73, 130, 148, 192, 262, 319, 328, 440, 441, 470, 606, 625, 650, 662, 675, 726, 820, 862, 890, 957, 986, 1054, 1194, 1210, 1248, 1270, 1284, 1306, 1386, 1466, 1492, 2177, 3070, 3073, 3125, 3139, 3463
Zero-point energy: 60.4 kcal/mol
Entropy at 298.15 K (vibrations below 60 cm^-1 counted as 60): 428.8 J/(mol K)
Rotational constants (GHz): 1.810, 0.680, 0.579

**C#CCSCOc1ccccc1, C10H10OS**

Vibrational wavenumbers, cm⁻¹: 26, 39, 55, 91, 138, 196, 235, 310, 318, 370, 419, 471, 491, 518, 571, 623, 646, 657, 701, 710, 746, 763, 793, 829, 867, 900, 958, 977, 990, 997, 1015, 1044, 1068, 1107, 1171, 1195, 1211, 1245, 1264, 1293, 1330, 1356, 1364, 1462, 1485, 1495, 1533, 1639, 1652, 2174, 3061, 3071, 3123, 3136, 3185, 3192, 3204, 3212, 3224, 3462
Zero-point energy: 107.8 kcal/mol
Entropy at 298.15 K (vibrations below 60 cm^-1 counted as 60): 450.9 J/(mol K)
Rotational constants (GHz): 2.137, 0.406, 0.372

**C#CCSCS, C4H6S2**

Vibrational wavenumbers, cm⁻¹: 46, 128, 160, 230, 242, 321, 335, 472, 646, 654, 659, 723, 755, 780, 883, 961, 982, 1182, 1220, 1250, 1274, 1443, 1457, 2174, 2704, 3064, 3070, 3119, 3139, 3462
Zero-point energy: 53.7 kcal/mol
Entropy at 298.15 K (vibrations below 60 cm^-1 counted as 60): 367.8 J/(mol K)
Rotational constants (GHz): 3.167, 1.554, 1.226

**C#CCSCc1cccs1, C8H8S2**

Vibrational wavenumbers, cm⁻¹: 24, 51, 93, 108, 178, 229, 314, 321, 327, 471, 495, 567, 610, 643, 651, 669, 711, 716, 752, 764, 844, 851, 871, 915, 926, 963, 1059, 1096, 1139, 1209, 1222, 1260, 1280, 1287, 1394, 1456, 1464, 1480, 1575, 2171, 3059, 3061, 3115, 3118, 3206, 3224, 3255, 3463
Zero-point energy: 83.9 kcal/mol
Entropy at 298.15 K (vibrations below 60 cm^-1 counted as 60): 425.1 J/(mol K)
Rotational constants (GHz): 1.725, 0.694, 0.558

**C=C(C)CSCC(=O)O, C6H10O2S**

Vibrational wavenumbers, cm⁻¹: 49, 54, 68, 124, 152, 179, 221, 277, 387, 415, 428, 510, 557, 611, 673, 703, 779, 812, 831, 866, 895, 932, 950, 1001, 1034, 1070, 1131, 1193, 1241, 1255, 1272, 1326, 1389, 1413, 1448, 1463, 1470, 1489, 1505, 1699, 1802, 3031, 3056, 3084, 3095, 3124, 3132, 3140, 3158, 3233, 3768
Zero-point energy: 96.5 kcal/mol
Entropy at 298.15 K (vibrations below 60 cm^-1 counted as 60): 426.7 J/(mol K)
Rotational constants (GHz): 2.473, 0.865, 0.719

**C=C(C)CSCC(C)C, C8H16S**

Vibrational wavenumbers, cm⁻¹: 24, 44, 61, 134, 159, 178, 224, 235, 250, 300, 343, 387, 406, 419, 428, 511, 672, 748, 781, 814, 832, 860, 912, 920, 932, 970, 976, 996, 1031, 1067, 1110, 1142, 1184, 1203, 1247, 1265, 1288, 1324, 1361, 1373, 1404, 1412, 1419, 1446, 1458, 1472, 1487, 1496, 1498, 1504, 1509, 1518, 1699, 3025, 3025, 3029, 3032, 3039, 3051, 3090, 3097, 3097, 3103, 3108, 3110, 3123, 3131, 3138, 3227
Zero-point energy: 139.9 kcal/mol
Entropy at 298.15 K (vibrations below 60 cm^-1 counted as 60): 448.3 J/(mol K)
Rotational constants (GHz): 2.041, 0.831, 0.685